# Computed deprotonation enthalpies (gas phase, 298.15 K, ±2 kJ/mol)

## O=CCNC(=O)c1cccc(C=O)c1

ion formed: atom; deprotonation enthalpy (kJ/mol)
O=CC[N-]C(=O)c1cccc(C=O)c1: N; 1416.8
O=C[CH-]NC(=O)c1cccc(C=O)c1: C; 1431.1

## C#Cc1cnc(C(C)=O)nc1

[C-]#Cc1cnc(C(C)=O)nc1: C; 1489.2
C#Cc1cnc(C([CH2-])=O)nc1: C; 1503.6

## NC(=O)C1CCN(N)C(=O)C1

[NH-]C(=O)C1CCN(N)C(=O)C1: N; 1469.8
NC(=O)C1[CH-]C(=O)N(N)CC1: C; 1506.3
NC(=O)[C-]1CCN(N)C(=O)C1: C; 1529.9
[NH-]N1CCC(C(N)=O)CC1=O: N; 1560.4

## C=COC(S)C=Cc1ccco1

C=COC([S-])C=Cc1ccco1: S; 1416.0

## NC(=O)C(O)(Cc1c[nH]nc1Br)SC1(S)OCCS1

NC(=O)C(O)(Cc1c[nH]nc1Br)SC1([S-])OCCS1: S; 1328.7
NC(=O)C(O)(Cc1c[n-]nc1Br)SC1(S)OCCS1: N; 1394.5
[NH-]C(=O)C(O)(Cc1c[nH]nc1Br)SC1(S)OCCS1: N; 1427.5